## Heats of reaction (computed, isolated molecules, 298.15 K, ±0.6 kcal/mol)

| reaction | type | ΔH (kcal/mol) | Gibbs energy of reaction (kcal/mol) | log10 K |
| --- | --- | --- | --- | --- |
| Nc1csc(O)n1 + chlorine (ClCl) ⇌ Nc1nc(O)sc1Cl + hydrogen chloride (Cl) | chlorination of the aromatic ring | -25.6 | -25.2 | 18.5 |
| Nc1csc(O)n1 + nitric acid (O[N+](=O)[O-]) ⇌ Nc1nc(O)sc1[N+](=O)[O-] + water (O) | nitration of the aromatic ring with nitric acid | -33.7 | -32.3 | 23.6 |
| Nc1csc(S)n1 + chlorine (ClCl) ⇌ Nc1nc(S)sc1Cl + hydrogen chloride (Cl) | chlorination of the aromatic ring | -25.4 | -25.0 | 18.3 |
| Nc1csc(S)n1 + nitric acid (O[N+](=O)[O-]) ⇌ Nc1nc(S)sc1[N+](=O)[O-] + water (O) | nitration of the aromatic ring with nitric acid | -32.3 | -30.7 | 22.5 |
| Nc1cscn1 + nitric acid (O[N+](=O)[O-]) ⇌ Nc1csc([N+](=O)[O-])n1 + water (O) | nitration of the aromatic ring with nitric acid | -24.1 | -22.9 | 16.8 |
| Nc1cscn1 + nitric acid (O[N+](=O)[O-]) ⇌ Nc1ncsc1[N+](=O)[O-] + water (O) | nitration of the aromatic ring with nitric acid | -31.2 | -29.8 | 21.8 |
| Nc1cscn1 + chlorine (ClCl) ⇌ Nc1csc(Cl)n1 + hydrogen chloride (Cl) | chlorination of the aromatic ring | -26.7 | -26.3 | 19.3 |
| Nc1cscn1 + chlorine (ClCl) ⇌ Nc1ncsc1Cl + hydrogen chloride (Cl) | chlorination of the aromatic ring | -25.4 | -25.0 | 18.3 |
| Nc1nc(-c2ccccc2)cs1 + chlorine (ClCl) ⇌ Nc1nc(-c2ccc(Cl)cc2)cs1 + hydrogen chloride (Cl) | chlorination of the aromatic ring | -29.6 | -29.2 | 21.4 |
| Nc1nc(-c2ccccc2)cs1 + nitric acid (O[N+](=O)[O-]) ⇌ Nc1nc(-c2cccc([N+](=O)[O-])c2)cs1 + water (O) | nitration of the aromatic ring with nitric acid | -31.2 | -29.6 | 21.7 |
| Nc1nc(-c2ccccc2)cs1 + chlorine (ClCl) ⇌ Nc1nc(-c2cccc(Cl)c2)cs1 + hydrogen chloride (Cl) | chlorination of the aromatic ring | -29.6 | -29.0 | 21.3 |
| Nc1nc(-c2ccccc2)cs1 + nitric acid (O[N+](=O)[O-]) ⇌ Nc1nc(-c2ccc([N+](=O)[O-])cc2)cs1 + water (O) | nitration of the aromatic ring with nitric acid | -31.2 | -29.8 | 21.8 |
| Nc1nc(Br)cs1 + chlorine (ClCl) ⇌ Nc1nc(Br)c(Cl)s1 + hydrogen chloride (Cl) | chlorination of the aromatic ring | -23.8 | -23.4 | 17.2 |
| Nc1nc(Br)cs1 + nitric acid (O[N+](=O)[O-]) ⇌ Nc1nc(Br)c([N+](=O)[O-])s1 + water (O) | nitration of the aromatic ring with nitric acid | -22.9 | -21.6 | 15.9 |
| Nc1nc(Br)cs1 + hydrogen chloride (Cl) ⇌ Nc1nc(Cl)cs1 + hydrogen bromide (Br) | exchange of bromine for chlorine | 0.9 | 1.0 | -0.7 |
| Nc1nc(C=O)cs1 + chlorine (ClCl) ⇌ Nc1nc(C=O)c(Cl)s1 + hydrogen chloride (Cl) | chlorination of the aromatic ring | -22.5 | -22.1 | 16.2 |
| Nc1nc(C=O)cs1 + methanol (CO) ⇌ COC(O)c1csc(N)n1 | addition of methanol to the carbonyl group | -9.3 | 3.3 | -2.4 |
| Nc1nc(C=O)cs1 + hydrogen peroxide (OO) ⇌ Nc1nc(C(=O)O)cs1 + water (O) | oxidation of the C(=O)-H group with hydrogen peroxide | -87.0 | -85.4 | 62.6 |
| Nc1nc(C=O)cs1 + hydrogen cyanide (C#N) ⇌ N#CC(O)c1csc(N)n1 | addition of hydrogen cyanide to the carbonyl group | -11.0 | -0.1 | 0.0 |
| Nc1nc(CO)cs1 + nitric acid (O[N+](=O)[O-]) ⇌ Nc1nc(CO)c([N+](=O)[O-])s1 + water (O) | nitration of the aromatic ring with nitric acid | -26.6 | -24.6 | 18.0 |
| Nc1nc(CO)cs1 + methane (C) ⇌ methanol (CO) + Cc1csc(N)n1 | exchange of groups with methane | 5.0 | 3.0 | -2.2 |
| Nc1nc(CO)cs1 ⇌ Nc1nc(C=O)cs1 + hydrogen ([H][H]) | loss of hydrogen from the alcohol | 16.1 | 7.7 | -5.6 |
| Nc1nc(CO)cs1 + chlorine (ClCl) ⇌ Nc1nc(C(O)Cl)cs1 + hydrogen chloride (Cl) | chlorination of a saturated carbon | -33.2 | -32.4 | 23.8 |
| Nc1nc(Cl)cs1 + chlorine (ClCl) ⇌ Nc1nc(Cl)c(Cl)s1 + hydrogen chloride (Cl) | chlorination of the aromatic ring | -23.7 | -23.4 | 17.1 |
| Nc1nc(Cl)cs1 + nitric acid (O[N+](=O)[O-]) ⇌ Nc1nc(Cl)c([N+](=O)[O-])s1 + water (O) | nitration of the aromatic ring with nitric acid | -23.0 | -21.7 | 15.9 |